Distorted molecules: computed positions (Å) and forces (eV/Å, ±0.009); atoms in the order of the SMILES, hydrogens last

CN(C)[C@@H](CN)CCC(=O)O:

Energy above the relaxed shape: 1.894 eV

Positions:
C1 1.126 -1.376 -0.578
N2 1.050 -0.085 -0.039
C3 2.056 0.781 -0.326
C4 -0.303 0.558 -0.465
C5 -0.539 0.522 -1.943
N6 -1.747 1.355 -2.183
C7 -1.391 -0.073 0.429
C8 -1.067 0.089 1.928
C9 -0.113 -0.868 2.412
O10 -0.155 -2.064 2.080
O11 0.705 -0.424 3.339
H12 1.428 -1.343 -1.684
H13 0.341 -1.950 -0.414
H14 1.972 -1.850 -0.045
H15 3.000 0.405 0.052
H16 2.227 0.964 -1.438
H17 2.011 1.735 0.127
H18 -0.266 1.553 -0.204
H19 -0.774 -0.675 -2.218
H20 0.241 0.836 -2.491
H21 -1.772 1.567 -3.241
H22 -2.690 1.017 -1.944
H23 -2.267 0.555 0.261
H24 -1.547 -1.137 0.170
H25 -0.697 1.148 2.160
H26 -1.974 -0.035 2.487
H27 1.301 -1.219 3.643

Forces:
C1 6.023 1.140 -1.880
N2 -5.374 1.152 0.729
C3 3.427 0.668 -2.128
C4 1.655 -2.954 1.378
C5 -5.646 -4.742 1.765
N6 0.323 1.000 -3.078
C7 0.268 0.593 -0.345
C8 -0.106 2.940 -1.183
C9 0.231 -4.099 -0.496
O10 0.373 1.810 0.610
O11 2.402 -1.507 1.550
H12 -0.508 -0.299 1.074
H13 -3.720 -2.257 0.633
H14 -0.220 -0.191 -0.424
H15 0.417 -0.409 -0.073
H16 -0.111 -0.161 0.762
H17 -0.775 1.013 0.578
H18 0.377 2.305 0.736
H19 0.783 2.928 0.337
H20 2.606 1.292 -1.935
H21 -0.195 -0.387 2.358
H22 1.187 -0.410 -0.021
H23 -0.375 -0.527 -0.150
H24 -0.220 0.603 0.204
H25 -0.524 -1.389 -0.450
H26 -0.526 -0.165 0.415
H27 -1.773 2.054 -0.967

C=C[C@@H](CC#N)C[C@H](O)C=C:

Energy above the relaxed shape: 1.655 eV

Positions:
C1 -1.916 1.184 2.443
C2 -1.525 0.209 1.715
C3 -0.406 0.203 0.795
C4 0.728 -0.835 1.269
C5 0.310 -2.232 1.074
N6 -0.124 -3.289 0.832
C7 -0.930 -0.105 -0.661
C8 0.071 -0.102 -1.825
O9 1.077 -1.239 -1.666
C10 0.863 1.170 -1.802
C11 2.212 1.200 -1.799
H12 -2.726 1.172 3.009
H13 -1.391 2.138 2.334
H14 -2.069 -0.847 1.802
H15 0.171 1.134 0.773
H16 0.944 -0.671 2.230
H17 1.607 -0.719 0.611
H18 -1.652 0.623 -0.907
H19 -1.463 -1.169 -0.654
H20 -0.384 -0.232 -2.721
H21 0.534 -2.057 -1.629
H22 0.305 1.947 -1.869
H23 2.735 2.140 -1.733
H24 2.781 0.345 -1.753

Forces:
C1 2.495 3.359 -1.002
C2 -0.970 -5.159 -0.669
C3 2.161 -1.200 -1.767
C4 -1.348 -0.521 -4.529
C5 -0.814 -0.761 -0.207
N6 0.572 1.077 0.301
C7 0.208 -2.882 0.539
C8 3.409 -1.185 3.923
O9 -2.055 0.681 -0.344
C10 4.260 -5.374 -0.223
C11 -2.001 1.939 0.377
H12 -3.329 -0.212 2.597
H13 -0.200 -0.170 0.224
H14 1.040 2.286 -0.247
H15 -0.483 0.194 0.086
H16 0.919 0.686 3.636
H17 -0.326 0.184 0.450
H18 -1.138 0.821 -0.127
H19 0.904 2.176 0.073
H20 -1.611 -0.388 -2.638
H21 0.580 0.784 -0.020
H22 -3.234 5.313 -0.252
H23 -0.030 0.159 -0.179
H24 0.990 -1.807 0.000

O=C(NCCO)NB(O)O:

Energy above the relaxed shape: 0.279 eV

Positions:
O1 0.639 -0.726 -2.116
C2 -0.002 -0.451 -1.105
N3 -0.351 -1.421 -0.212
C4 -0.782 -1.197 1.152
C5 0.347 -0.808 2.084
O6 1.232 -1.915 2.132
N7 -0.467 0.842 -0.772
B8 -0.149 1.960 -1.705
O9 0.554 1.830 -2.848
O10 -0.645 3.159 -1.281
H11 0.132 -2.285 -0.392
H12 -1.223 -2.126 1.510
H13 -1.573 -0.448 1.181
H14 -0.059 -0.587 3.075
H15 0.854 0.084 1.705
H16 2.061 -1.637 2.521
H17 -0.969 0.986 -0.011
H18 0.796 0.892 -2.951
H19 -0.433 3.859 -1.900

Forces:
O1 -0.216 0.464 0.217
C2 -0.740 0.615 0.975
N3 0.105 -0.135 -0.077
C4 -0.011 -0.023 -0.029
C5 0.014 0.019 -0.007
O6 -0.003 -0.017 -0.009
N7 3.981 -1.093 -6.100
B8 -0.525 -0.371 0.995
O9 -0.108 -0.158 0.232
O10 0.059 0.142 -0.148
H11 -0.010 -0.038 0.032
H12 0.008 0.005 -0.006
H13 0.001 -0.010 0.001
H14 -0.006 0.005 0.007
H15 -0.008 -0.009 -0.001
H16 0.009 0.002 0.010
H17 -2.558 0.622 3.899
H18 0.019 -0.032 -0.016
H19 -0.013 0.010 0.022